Computed electron affinities of radicals (isolated molecules, 298.15 K, machine-learned potential, ±2 kJ/mol)

| radical | anion | electron affinity (kJ/mol) |
| --- | --- | --- |
| C[N]C1CCCCCC1 | C[N-]C1CCCCCC1 | 79 |